## Bond lengths and angles (computed, gas phase, atoms numbered as in the SMILES, hydrogens last)

### C=CO[C@@H](/C=C\OC(C)=O)N(C)C

bond     length (Å)
C1=C2    1.335
C2-O3    1.353
O3-C4    1.447
C4-C5    1.498
C5=C6    1.327
C6-O7    1.380
O7-C8    1.365
C8-C9    1.496
C8=O10   1.198
C4-N11   1.427
N11-C12  1.455
N11-C13  1.455
C1-H14   1.078
C1-H15   1.078
C2-H16   1.081
C4-H17   1.090
C5-H18   1.080
C6-H19   1.078
C9-H20   1.083
C9-H21   1.088
C9-H22   1.088
C12-H23  1.089
C12-H24  1.089
C12-H25  1.096
C13-H26  1.088
C13-H27  1.087
C13-H28  1.096

angle        value (degrees)
C1-C2-O3     128.5
C2-O3-C4     117.3
O3-C4-C5     108.7
O3-C4-N11    109.4
C5-C4-N11    113.0
C4-C5-C6     124.3
C5-C6-O7     119.9
C6-O7-C8     117.1
O7-C8-C9     109.9
O7-C8-O10    123.6
C9-C8-O10    126.4
C4-N11-C12   111.9
C4-N11-C13   114.7
C12-N11-C13  111.1

### C=CO[C@@H](/C=C/OC(C)=O)OC(F)(F)F

bond     length (Å)
C1=C2    1.329
C2-O3    1.369
O3-C4    1.385
C4-C5    1.484
C5=C6    1.326
C6-O7    1.371
O7-C8    1.370
C8-C9    1.495
C8=O10   1.197
C4-O11   1.450
O11-C12  1.338
C12-F13  1.343
C12-F14  1.320
C12-F15  1.336
C1-H16   1.078
C1-H17   1.077
C2-H18   1.079
C4-H19   1.092
C5-H20   1.080
C6-H21   1.080
C9-H22   1.087
C9-H23   1.088
C9-H24   1.084

angle        value (degrees)
C1-C2-O3     128.1
C2-O3-C4     117.9
O3-C4-C5     107.9
O3-C4-O11    105.5
C5-C4-O11    111.1
C4-C5-C6     120.2
C5-C6-O7     119.9
C6-O7-C8     116.7
O7-C8-C9     110.0
O7-C8-O10    123.4
C9-C8-O10    126.7
C4-O11-C12   117.4
O11-C12-F13  112.6
O11-C12-F14  108.2